**Tautomers, computed (gas phase, 298.15 K, ±0.02 eV)**

tautomer A	tautomer B	ΔH (A to B) (eV)	ΔG (A to B) (eV)
CC(C)C(O)C(=O)OCF	CC(C)C(=O)C(O)OCF	0.475	0.466
CC(C)C(O)C(=O)OCF	CC(C)C(O)=C(O)OCF	1.058	1.049
CC(C)C(O)C(=O)OCF	CC(C)=C(O)C(O)OCF	0.918	0.895